Enthalpies of isomers (computed, isolated molecules, 298.15 K)

**C11H19BrN6O3S2 (±1.4 kJ/mol)**

| isomer | relative enthalpy (kJ/mol) |
| --- | --- |
| CCCN([C@]1(Br)CNC[C@H](C(=O)CN)C1)S(=O)(=O)c1nnsn1 | 0 |
| CCCN([C@]1(Br)CNC[C@@H](C(=O)CN)C1)S(=O)(=O)c1nnsn1 | 4 |

**C5H13BN2O4 (±0.9 kJ/mol)**

| isomer | relative enthalpy (kJ/mol) |
| --- | --- |
| CO[C@@]1(O)CN[C@@H](B(O)O)NC1 | 0 |
| CO[C@@]1(O)CN[C@H](B(O)O)NC1 | 15 |

**C10H8N4 (±1 kJ/mol)**

| isomer | relative enthalpy (kJ/mol) |
| --- | --- |
| C(=N\c1nccnn1)/c1ccccc1 | 0 |
| C(=N/c1nccnn1)/c1ccccc1 | 22 |

**C14H15N5O3 (±1.3 kJ/mol)**

| isomer | relative enthalpy (kJ/mol) |
| --- | --- |
| NC(=O)N[C@H](/C=N/O)c1nccn1C(=O)Cc1ccccc1 | 0 |
| NC(=O)N[C@H](/C=N\O)c1nccn1C(=O)Cc1ccccc1 | 8 |

**C6H12BO2P (±1.9 kJ/mol)**

| isomer | relative enthalpy (kJ/mol) |
| --- | --- |
| CP(C)/C=C/C=C/B(O)O | 0 |
| C=C(/C=C/B(O)O)P(C)C | 6 |
| CP(C)C1=C[C@H](B(O)O)C1 | 53 |
| CP(C)[C@H]1[C@H]2[C@H](B(O)O)[C@H]21 | 123 |

**C10H20FNO3S (±1.1 kJ/mol)**

| isomer | relative enthalpy (kJ/mol) |
| --- | --- |
| CS(=O)(=O)[C@H]1CC[C@H](OCCN)CC[C@H]1F | 0 |
| CS(=O)(=O)[C@H]1CC[C@@H](OCCN)CC[C@@H]1F | 1 |
| CS(=O)(=O)[C@H]1CC[C@H](OCCN)CC[C@@H]1F | 2 |
| CS(=O)(=O)[C@H]1CC[C@@H](OCCN)CC[C@H]1F | 6 |